# Deprotonation enthalpies, calculated (isolated molecules, 298.15 K, machine-learned potential, ±0.02 eV)

## [N-]=[N+]=NC(=O)Cc1ccco1

ion formed                    atom  deprotonation enthalpy (eV)
[N-]=[N+]=NC(=O)[CH-]c1ccco1  C     14.974

## c1nc2c(s1)CCNC2

ion formed          atom  deprotonation enthalpy (eV)
c1nc2c(s1)CC[N-]C2  N     16.591

## N#CCc1ccc(Cl)cc1

ion formed            atom  deprotonation enthalpy (eV)
N#C[CH-]c1ccc(Cl)cc1  C     14.959

## COC(=O)CC(=O)C=CCO

ion formed              atom  deprotonation enthalpy (eV)
COC(=O)[CH-]C(=O)C=CCO  C     14.627
COC(=O)CC(=O)C=CC[O-]   O     15.620

## N#Cc1oc(C(N)=O)cc1[N+](=O)[O-]

ion formed                          atom  deprotonation enthalpy (eV)
N#Cc1oc(C([NH-])=O)cc1[N+](=O)[O-]  N     14.578

## CCC1CC(=O)NC1=O

ion formed           atom  deprotonation enthalpy (eV)
CCC1CC(=O)[N-]C1=O   N     14.864
CCC1[CH-]C(=O)NC1=O  C     15.564
CC[C-]1CC(=O)NC1=O   C     15.583